**Enthalpies of isomers of C7H10O2S (computed, isolated molecules, 298.15 K, ±0.2 kcal/mol)**

{"isomer": "O=C1O[C@H](S)C[C@H]1C1CC1", "delta_h_relative_to_the_lowest_isomer_listed_kcal_per_mol": 0.0}
{"isomer": "O=C1O[C@H](S)C[C@@H]1C1CC1", "delta_h_relative_to_the_lowest_isomer_listed_kcal_per_mol": 0.7}